Geometry, computed (isolated molecules, Å, at the energy minimum)

21
C6H11F2NO
O 1.0819 2.1904 -0.6519
C -2.2992 -1.7275 -0.9548
F -2.8469 -2.9338 -0.6359
H 2.8256 1.3450 1.8182
H -1.1732 1.8369 -0.1916
H 3.2550 2.5443 0.5678
C 2.8907 1.5382 0.7479
H 1.4956 -0.7624 0.1329
H 3.5946 0.8162 0.3323
H -0.3417 0.0472 -1.3891
C -0.5170 -0.0801 -0.3200
C 0.8221 0.0597 0.3963
F -1.9090 -1.8066 -2.2585
C -1.1020 -1.4664 -0.0841
H -0.3683 -2.2462 -0.2912
C 1.5471 1.3542 0.0928
N -1.5107 0.9183 0.0635
H -3.0708 -0.9665 -0.8823
H 0.6833 -0.0080 1.4811
H -1.6422 0.9132 1.0685
H -1.4149 -1.5659 0.9579
SMILES: CC(=O)C[C@H](N)CC(F)F

23
C7H13NO2
H -2.8188 1.7473 1.4685
C 3.2517 0.1843 0.8747
C 1.4394 0.1136 -0.9601
H 3.6942 1.0423 0.3831
C -0.0566 -0.1707 -1.0730
H 0.2369 -1.9765 -1.9749
N -0.2607 -1.6168 -1.1697
C 2.0573 -0.4249 0.2964
H -4.1658 0.6768 0.9951
H 1.9460 -0.3317 -1.8217
H 1.8613 -1.4685 0.5112
H -0.4347 0.3571 -1.9565
H -2.8703 0.1022 2.0718
H -1.2432 -1.7926 -1.3400
H 3.9201 -0.4121 1.4817
C -2.3115 0.2497 0.0209
C -3.1032 0.7278 1.2096
C -0.8091 0.3557 0.1380
H -0.4990 -0.1800 1.0387
H 1.6156 1.1902 -0.9996
H -0.5591 1.4046 0.3194
O -2.8555 -0.2010 -0.9666
O 1.9652 0.4232 1.4530
SMILES: CC(=O)C[C@H](N)C[C@H]1CO1